A distorted molecule: calculated positions (Å) and forces (eV/Å, ±0.009); atoms in the order of the SMILES, hydrogens last

# c1ccc([C@@H](c2ccco2)c2cccs2)cc1

Energy above the relaxed shape: 2.279 eV

| atom | x (Å) | y (Å) | z (Å) | Fx (eV/Å) | Fy (eV/Å) | Fz (eV/Å) |
| --- | --- | --- | --- | --- | --- | --- |
| C1 | 2.918 | -2.350 | 0.945 | -0.026 | 0.018 | -0.003 |
| C2 | 3.011 | -1.049 | 0.466 | -0.047 | -0.026 | 0.027 |
| C3 | 1.868 | -0.263 | 0.345 | -0.015 | 0.049 | -0.028 |
| C4 | 0.622 | -0.776 | 0.695 | 0.174 | -0.935 | 0.015 |
| C5 | -0.651 | 0.030 | 0.498 | -0.807 | -6.912 | 0.497 |
| C6 | -0.393 | 1.292 | 0.787 | -0.124 | 14.713 | -6.230 |
| C7 | -0.538 | 2.547 | -0.241 | 0.454 | -3.164 | 2.757 |
| C8 | -0.127 | 3.711 | 0.487 | -0.469 | -1.485 | -0.789 |
| C9 | 0.210 | 3.280 | 1.725 | -0.104 | -0.478 | -0.091 |
| O10 | 0.038 | 1.933 | 1.825 | 1.035 | -1.098 | 3.689 |
| C11 | -1.318 | -0.306 | -0.809 | 0.075 | 0.453 | -0.039 |
| C12 | -2.655 | -0.474 | -1.038 | -0.039 | -0.006 | 0.011 |
| C13 | -2.955 | -0.755 | -2.401 | 0.013 | -0.001 | 0.061 |
| C14 | -1.833 | -0.793 | -3.178 | 0.027 | 0.008 | 0.034 |
| S15 | -0.416 | -0.498 | -2.263 | 0.019 | 0.025 | 0.016 |
| C16 | 0.535 | -2.081 | 1.179 | 0.115 | -0.081 | 0.012 |
| C17 | 1.676 | -2.865 | 1.305 | -0.018 | 0.033 | 0.007 |
| H18 | 3.806 | -2.959 | 1.041 | 0.011 | -0.006 | 0.002 |
| H19 | 3.972 | -0.641 | 0.190 | 0.016 | 0.011 | -0.010 |
| H20 | 1.945 | 0.753 | -0.020 | -0.004 | 0.007 | -0.009 |
| H21 | -1.351 | -0.258 | 1.288 | -0.228 | -0.871 | 0.061 |
| H22 | -0.879 | 2.492 | -1.260 | -0.040 | -0.071 | -0.050 |
| H23 | -0.087 | 4.726 | 0.133 | -0.016 | -0.012 | -0.021 |
| H24 | 0.567 | 3.774 | 2.608 | -0.008 | -0.168 | 0.060 |
| H25 | -3.395 | -0.397 | -0.256 | -0.007 | 0.012 | 0.002 |
| H26 | -3.949 | -0.930 | -2.780 | 0.004 | 0.007 | 0.010 |
| H27 | -1.761 | -0.994 | -4.233 | 0.007 | -0.002 | 0.016 |
| H28 | -0.432 | -2.484 | 1.452 | 0.001 | 0.005 | -0.016 |
| H29 | 1.596 | -3.873 | 1.683 | 0.000 | -0.024 | 0.010 |